Isomers, calculated (gas phase, 298.15 K):

C15H31NO2Si (±1.2 kJ/mol)

isomer: relative enthalpy (kJ/mol)
C[C@@]1(CO)[C@H]([Si](C)(C)C)CCC[C@@H]2OCCC[C@]21N: 14.9
C[C@@]1(CO)[C@@H]([Si](C)(C)C)CCC[C@@H]2OCCC[C@@]21N: 9.1
C[C@@]1(CO)[C@@H]([Si](C)(C)C)CCC[C@H]2OCCC[C@@]21N: 7.5
C[C@@]1(CO)[C@@H]([Si](C)(C)C)CCC[C@@H]2OCCC[C@]21N: 0.0

C12H13NO (±1 kJ/mol)

NC(=O)/C=C\c1cccc(C2CC2)c1: 14.5
NC(=O)/C=C/c1cccc(C2CC2)c1: 0.0

C10H18 (±0.8 kJ/mol)

CC(C)[C@@H]1C[C@@H]1C1CCC1: 5.4
CC(C)[C@@H]1C[C@H]1C1CCC1: 0.0

C5H10BNO4 (±2 kJ/mol)

COCCC(=O)/N=C\B(O)O: 128.8
C=CCN[C@@H](B(O)O)C(=O)O: 59.6
CC(=O)NC/C(O)=C\B(O)O: 0.0